Computed conformers (isolated molecules, atoms numbered as in the SMILES, hydrogens last, machine-learned potential, ±0.004 eV):

**FC(F)(F)Oc1cccc2nonc12**

conformer,shape,ΔE (eV)
1,F1-C2-O5-C6 179°; C2-O5-C6-C7 1°,0.000
2,F1-C2-O5-C6 174°; C2-O5-C6-C7 88°,0.013
3,F1-C2-O5-C6 180°; C2-O5-C6-C7 -180°,0.104

17
FC(F)(F)Oc1cccc2nonc12 conformer 1, 0.000 eV
F -1.2778 3.5807 1.1014
C -1.2217 2.5377 0.3041
F -2.4421 2.0186 0.1916
F -0.8461 2.9446 -0.9064
O -0.3412 1.6641 0.8469
C -0.0981 0.4658 0.2199
C -0.6278 0.0118 -0.9468
C -0.2669 -1.2797 -1.4709
C 0.6077 -2.1182 -0.8540
C 1.1678 -1.6513 0.3685
N 2.0278 -2.2258 1.1835
O 2.2080 -1.3258 2.1919
N 1.4739 -0.1885 2.0299
C 0.8252 -0.3790 0.9025
H -1.3308 0.6082 -1.5050
H -0.7269 -1.5792 -2.4012
H 0.8690 -3.0839 -1.2560

17
FC(F)(F)Oc1cccc2nonc12 conformer 2, 0.013 eV
F -3.2928 1.9811 0.7535
C -2.4313 1.2235 0.1108
F -2.8135 -0.0452 0.1966
F -2.4522 1.5554 -1.1809
O -1.2113 1.4311 0.6645
C -0.1898 0.6246 0.1918
C 0.5499 0.9601 -0.8948
C 1.6498 0.1431 -1.3330
C 2.0179 -0.9958 -0.6853
C 1.2557 -1.3503 0.4640
N 1.3836 -2.3756 1.2810
O 0.3927 -2.2126 2.2015
N -0.3644 -1.0992 1.9822
C 0.1613 -0.5561 0.9061
H 0.3052 1.8617 -1.4364
H 2.1950 0.4611 -2.2093
H 2.8442 -1.6070 -1.0121

17
FC(F)(F)Oc1cccc2nonc12 conformer 3, 0.104 eV
F -0.6426 -0.6013 3.8549
C -0.1615 -0.0410 2.7611
F -0.5547 1.2236 2.7261
F 1.1618 -0.0723 2.8173
O -0.6488 -0.7604 1.7179
C -0.3609 -0.4578 0.4066
C -0.9316 -1.2729 -0.5220
C -0.7350 -1.0947 -1.9294
C 0.0371 -0.0958 -2.4337
C 0.6445 0.7662 -1.4813
N 1.4335 1.7996 -1.6890
O 1.7330 2.2670 -0.4471
N 1.1487 1.5496 0.5482
C 0.4645 0.6089 -0.0723
H -1.5553 -2.0812 -0.1695
H -1.2254 -1.7874 -2.5972
H 0.1927 0.0498 -3.4907

**CC(=O)Oc1ccnc(CF)n1**

conformer,shape,ΔE (eV)
1,C1-C2-O4-C5 -179°; C2-O4-C5-C6 44°; N8-C9-C10-F11 -179°,0.000
2,C1-C2-O4-C5 -178°; C2-O4-C5-C6 47°; N8-C9-C10-F11 101°,0.001
3,C1-C2-O4-C5 172°; C2-O4-C5-C6 111°; N8-C9-C10-F11 1°,0.012
4,C1-C2-O4-C5 -37°; C2-O4-C5-C6 158°; N8-C9-C10-F11 -150°,0.074
5,C1-C2-O4-C5 39°; C2-O4-C5-C6 -158°; N8-C9-C10-F11 142°,0.075

19
CC(=O)Oc1ccnc(CF)n1 conformer 1, 0.000 eV
C 2.9144 -0.7375 2.1967
C 2.2524 -0.3752 0.9061
O 2.7930 -0.0165 -0.0991
O 0.8933 -0.4966 1.0438
C 0.0647 -0.2378 -0.0195
C 0.3215 -0.6828 -1.3084
C -0.6635 -0.3961 -2.2391
N -1.7843 0.2588 -1.9324
C -1.9061 0.6253 -0.6581
C -3.1840 1.3556 -0.3436
F -3.2491 1.7355 0.9705
N -1.0336 0.4099 0.3217
H 2.5358 -0.0959 2.9888
H 2.6650 -1.7640 2.4571
H 3.9871 -0.6234 2.0953
H 1.2246 -1.2045 -1.5716
H -0.5502 -0.7030 -3.2702
H -4.0300 0.7054 -0.5653
H -3.2510 2.2427 -0.9726

19
CC(=O)Oc1ccnc(CF)n1 conformer 2, 0.001 eV
C 3.2611 0.4826 1.7208
C 2.3705 0.1696 0.5617
O 2.7070 -0.0025 -0.5735
O 1.0671 0.1182 0.9860
C 0.0753 -0.2012 0.0920
C 0.1755 -1.2695 -0.7920
C -0.9395 -1.4971 -1.5759
N -2.0517 -0.7572 -1.4933
C -2.0247 0.2267 -0.6003
C -3.2699 1.0500 -0.4463
F -3.9563 0.6194 0.6793
N -0.9995 0.5501 0.1976
H 3.1710 -0.3027 2.4685
H 4.2854 0.5583 1.3754
H 2.9437 1.4149 2.1821
H 1.0657 -1.8687 -0.8731
H -0.9495 -2.3018 -2.2983
H -3.9139 0.9133 -1.3103
H -3.0172 2.0976 -0.3003

19
CC(=O)Oc1ccnc(CF)n1 conformer 3, 0.012 eV
C -1.7446 1.1044 -2.9798
C -0.6524 0.8471 -1.9926
O 0.5014 0.6478 -2.2293
O -1.1554 0.8818 -0.7125
C -0.2902 0.4899 0.2834
C 0.1896 1.4389 1.1733
C 1.0057 0.9509 2.1766
N 1.3213 -0.3452 2.2897
C 0.7932 -1.1451 1.3764
C 1.0912 -2.6193 1.4189
F 1.9037 -2.9492 2.4697
N -0.0134 -0.7911 0.3673
H -2.4192 0.2502 -2.9879
H -2.3182 1.9789 -2.6838
H -1.3125 1.2432 -3.9637
H -0.0629 2.4825 1.0775
H 1.4291 1.6133 2.9196
H 1.5789 -2.9092 0.4881
H 0.1549 -3.1698 1.5090

19
CC(=O)Oc1ccnc(CF)n1 conformer 4, 0.074 eV
C 2.1224 -0.5015 -1.4304
C 2.0758 -1.5412 -0.3516
O 3.0114 -2.1447 0.0664
O 0.8131 -1.9167 0.1252
C -0.1864 -1.0208 0.2637
C -1.4925 -1.5081 0.2768
C -2.4780 -0.5676 0.4878
N -2.2164 0.7394 0.6413
C -0.9341 1.0749 0.6050
C -0.6250 2.5319 0.8113
F 0.5157 2.8913 0.1294
N 0.1064 0.2519 0.4451
H 2.9949 -0.7078 -2.0418
H 2.2141 0.4822 -0.9783
H 1.2201 -0.5108 -2.0362
H -1.7013 -2.5563 0.1362
H -3.5200 -0.8555 0.5235
H -1.4579 3.1320 0.4547
H -0.4624 2.7274 1.8718

**CC(C)(C)CO[C@@H]1Cc2nsnc2O1**

conformer,shape,ΔE (eV)
1,C1-C2-C5-O6 -179°; C2-C5-O6-C7 179°; C5-O6-C7-C8 -177°,0.000
2,C1-C2-C5-O6 61°; C2-C5-O6-C7 174°; C5-O6-C7-C8 -177°,0.001
3,C1-C2-C5-O6 -178°; C2-C5-O6-C7 -177°; C5-O6-C7-C8 -175°,0.001

**CSc1cocc1N(C)C**

conformer,shape,ΔE (eV)
1,C1-S2-C3-C4 -119°; C6-C7-N8-C9 4°,0.000
2,C1-S2-C3-C4 89°; C6-C7-N8-C9 0°,0.074

**C=C(/C=C\CC)OC**

conformer,shape,ΔE (eV)
1,C1-C2-C3-C4 -173°; C3-C4-C5-C6 -95°; C1-C2-O7-C8 1°,0.000
2,C1-C2-C3-C4 179°; C3-C4-C5-C6 -132°; C1-C2-O7-C8 1°,0.011
3,C1-C2-C3-C4 -42°; C3-C4-C5-C6 -137°; C1-C2-O7-C8 0°,0.031
4,C1-C2-C3-C4 -44°; C3-C4-C5-C6 109°; C1-C2-O7-C8 -1°,0.032

**COC(=O)CC(=O)C(C)=O**

conformer,shape,ΔE (eV)
1,C1-O2-C3-O4 0°; O2-C3-C5-C6 -172°; C3-C5-C6-O7 -119°; C5-C6-C8-C9 -158°,0.000
2,C1-O2-C3-O4 -2°; O2-C3-C5-C6 -24°; C3-C5-C6-O7 122°; C5-C6-C8-C9 173°,0.035

18
COC(=O)CC(=O)C(C)=O conformer 1, 0.000 eV
C 2.8625 1.4894 0.8089
O 1.8859 1.4674 -0.2428
C 1.0475 0.4317 -0.1949
O 1.0820 -0.4330 0.6453
C 0.0597 0.4592 -1.3323
C -0.9745 -0.6164 -1.1104
O -1.1570 -1.5377 -1.8692
C -1.8461 -0.4543 0.1406
C -2.5021 -1.6899 0.6654
O -1.9814 0.6547 0.6063
H 3.4617 2.3733 0.6278
H 2.3686 1.5477 1.7747
H 3.4741 0.5925 0.7712
H 0.5748 0.2759 -2.2727
H -0.4116 1.4403 -1.3669
H -3.0863 -2.1598 -0.1239
H -3.1274 -1.4390 1.5154
H -1.7304 -2.4021 0.9576

18
COC(=O)CC(=O)C(C)=O conformer 2, 0.035 eV
C -0.2574 0.8644 2.5662
O 0.0096 0.8392 1.1576
C 1.3012 0.6490 0.8404
O 2.1836 0.5451 1.6462
C 1.4910 0.6329 -0.6575
C 0.2382 0.2599 -1.4095
O -0.2775 0.9635 -2.2447
C -0.3542 -1.1197 -1.0917
C -1.6822 -1.4356 -1.7020
O 0.2790 -1.8746 -0.3892
H 0.2961 1.6714 3.0374
H 0.0323 -0.0814 3.0153
H -1.3249 1.0247 2.6567
H 2.2866 -0.0778 -0.8715
H 1.8004 1.6246 -0.9820
H -2.4156 -0.6990 -1.3754
H -1.6185 -1.3518 -2.7857
H -1.9878 -2.4346 -1.4105